# Computed conformers of CO[C@](O)(CSC)c1ccc(F)cc1 (gas phase, atoms numbered as in the SMILES, hydrogens last, from a machine-learned potential, ±0.4 kJ/mol)

| conformer | shape | relative energy (kJ/mol) |
| --- | --- | --- |
| 1 | C1-O2-C3-O4 -57°; O2-C3-O4-H18 -74°; O2-C3-C5-S6 72°; C3-C5-S6-C7 -82°; O2-C3-C8-C9 -141° | 0.00 |
| 2 | C1-O2-C3-O4 -55°; O2-C3-O4-H18 -68°; O2-C3-C5-S6 74°; C3-C5-S6-C7 107°; O2-C3-C8-C9 -142° | 7.62 |
| 3 | C1-O2-C3-O4 -57°; O2-C3-O4-H18 -70°; O2-C3-C5-S6 65°; C3-C5-S6-C7 131°; O2-C3-C8-C9 41° | 7.69 |
| 4 | C1-O2-C3-O4 -59°; O2-C3-O4-H18 -150°; O2-C3-C5-S6 168°; C3-C5-S6-C7 84°; O2-C3-C8-C9 -130° | 12.54 |
| 5 | C1-O2-C3-O4 66°; O2-C3-O4-H18 61°; O2-C3-C5-S6 -57°; C3-C5-S6-C7 -92°; O2-C3-C8-C9 -160° | 14.99 |